## Calculated reaction thermochemistry (isolated molecules, 298.15 K, ±0.8 kcal/mol)

| reaction | heat of reaction (kcal/mol) | Gibbs energy of reaction (kcal/mol) |
| --- | --- | --- |
| CN(C)c1cccc(C(=O)OCC=O)c1 + methanol (CO) ⇌ COC(O)COC(=O)c1cccc(N(C)C)c1 | -14.2 | -0.7 |
| CN(C)c1cccc(C(=O)OCC=O)c1 + methane (C) ⇌ Cc1cccc(N(C)C)c1 + O=CCOC=O | 11.4 | 8.4 |
| CN(C)c1cccc(C(=O)OCCl)c1 + water (O) ⇌ CN(C)c1cccc(C(=O)O)c1 + OCCl | 0.8 | -0.9 |
| CN(C)c1cccc(C(=O)OCCl)c1 + chlorine (ClCl) ⇌ CN(C)c1cc(C(=O)OCCl)ccc1Cl + hydrogen chloride (Cl) | -26.9 | -25.6 |